Calculated positions (Å) and forces (eV/Å, ±0.009), a distorted molecule. Atoms in the order of the SMILES, hydrogens last

# NCCCC=O

Energy above the relaxed shape: 3.29 eV

Positions:
N1 1.24 1.51 -0.49
C2 1.15 0.34 0.66
C3 -0.46 0.19 0.91
C4 -1.23 -0.45 -0.56
C5 -0.72 -1.68 -0.79
O6 -0.02 -2.49 -0.18
H7 1.02 2.42 0.02
H8 2.16 1.60 -0.65
H9 1.49 0.65 1.53
H10 1.37 -0.57 0.29
H11 -0.46 -0.59 1.57
H12 -0.91 1.12 1.18
H13 -2.33 -0.23 -0.35
H14 -0.81 0.37 -1.31
H15 -1.40 -2.18 -1.74

Forces:
N1 -3.94 -1.13 3.68
C2 -6.33 3.65 -5.20
C3 1.61 0.19 -4.54
C4 1.12 9.30 4.05
C5 -1.64 -8.42 -3.01
O6 -0.42 2.36 -0.59
H7 0.11 -1.52 -0.71
H8 4.28 0.34 -1.06
H9 2.46 1.22 4.08
H10 1.66 -2.31 -1.00
H11 -0.88 -1.73 2.25
H12 -0.27 0.10 0.34
H13 1.38 -1.12 -0.87
H14 -1.06 -1.86 1.05
H15 1.92 0.91 1.52